Bonds broken and formed (calculated, gas phase, 298.15 K, bond dissociation enthalpies in kcal/mol, from a machine-learned potential, ±0.4 kcal/mol)

C=CC(C)CS + C (methane) → C=CC(C)C + CS (methanethiol); broken C-C in C=CC(C)CS 68.3, C-H in C (methane) 104.7; formed C-C in C=CC(C)C 74.0, C-H in CS (methanethiol) 94.8; ΔH 173.0 - 168.8 = 4.2 kcal/mol